# Deprotonation enthalpies of OCCc1ccncc1CNC1CCCCC1 (calculated, gas phase, 298.15 K, machine-learned potential, ±3 kJ/mol)

ion formed: atom, deprotonation enthalpy (kJ/mol)
- [O-]CCc1ccncc1CNC1CCCCC1: O, 1522